# Isomers (calculated, gas phase, 298.15 K)

## C12H24BN4O4P (±1.3 kJ/mol)

isomer	relative enthalpy (kJ/mol)
C#C[C@H]1CCCN(/C=N/O[P@](C)CNN)[C@H]([C@H](O)B(O)O)C1	0
C#C[C@H]1CCCN(/C=N/O[P@](C)CNN)[C@@H]([C@H](O)B(O)O)C1	25
C#C[C@H]1CCCN(/C=N/O[P@](C)CNN)[C@@H]([C@@H](O)B(O)O)C1	22
C#C[C@H]1CCCN(/C=N/O[P@@](C)CNN)[C@H]([C@H](O)B(O)O)C1	21

## C8H10O2 (±0.8 kJ/mol)

isomer	relative enthalpy (kJ/mol)
C#CCCO/C=C/[C@H]1CO1	0
C#CCCO/C=C\[C@H]1CO1	3

## C5H9NOS (±0.8 kJ/mol)

isomer	relative enthalpy (kJ/mol)
C=C/C(CSC)=N/O	0
C=C/C(CSC)=N\O	2

## C10H11N (±2 kJ/mol)

isomer	relative enthalpy (kJ/mol)
C#CCNCc1ccccc1	212
Cc1ccc([C@H](C)C#N)cc1	11
CCC=C=Cc1ccncc1	165
c1cnc2c(c1)[C@H]1CCC[C@@H]21	101
C=C/C=N/Cc1ccccc1	115
CCc1c(C)cccc1C#N	0
C=C(/C=C/C)c1ccncc1	111
C#CCc1ccc(C2CC2)[nH]1	274
CC(C)c1cccc(C#N)c1	8
C#Cc1cc(C(C)C)ccn1	172
C#C[C@H]1CCCc2cc[nH]c21	171
C=Cc1ccc(C2CC2)cn1	143